Bonds broken and formed, calculated (isolated molecules, 298.15 K, bond dissociation enthalpies in kJ/mol, ±2 kJ/mol):

CCCC=CC1CC1 + bromine (BrBr) -> bromomethane (CBr) + BrCCC=CC1CC1
Broken: C-C in CCCC=CC1CC1 376, Br-Br in bromine (BrBr) 192
Formed: C-Br in bromomethane (CBr) 294, C-Br in BrCCC=CC1CC1 297
ΔH = 568 - 591 = -23 kJ/mol

O=CCC#CCBr + chlorine (ClCl) -> O=CCC#CC(Cl)Br + hydrogen chloride (Cl)
Broken: C-H in O=CCC#CCBr 369, Cl-Cl in chlorine (ClCl) 242
Formed: C-Cl in O=CCC#CC(Cl)Br 276, H-Cl in hydrogen chloride (Cl) 431
ΔH = 611 - 707 = -96 kJ/mol

COc1cccc(C=CCc2ccccc2)c1 + methane (C) -> CC=CCc1ccccc1 + anisole (COc1ccccc1)
Broken: C-C in COc1cccc(C=CCc2ccccc2)c1 490, C-H in methane (C) 438
Formed: C-C in CC=CCc1ccccc1 426, C-H in anisole (COc1ccccc1) 470
ΔH = 928 - 896 = 32 kJ/mol

O=C1C=C(C(F)F)C(=O)O1 + hydrogen bromide (Br) -> FC(F)Br + O=C1C=CC(=O)O1
Broken: C-C in O=C1C=C(C(F)F)C(=O)O1 456, Br-H in hydrogen bromide (Br) 365
Formed: C-Br in FC(F)Br 293, C-H in O=C1C=CC(=O)O1 498
ΔH = 821 - 791 = 30 kJ/mol